## Conformers of FC(F)(F)c1ccc(COCC2CCC2)cc1 (calculated, gas phase, atoms numbered as in the SMILES, hydrogens last, ±0.004 eV)

| conformer | shape | ΔE (eV) |
| --- | --- | --- |
| 1 | F1-C2-C5-C6 -146°; C7-C8-C9-O10 -143°; C8-C9-O10-C11 72°; C9-O10-C11-C12 -172°; O10-C11-C12-C13 175° | 0.000 |
| 2 | F1-C2-C5-C6 22°; C7-C8-C9-O10 140°; C8-C9-O10-C11 -71°; C9-O10-C11-C12 174°; O10-C11-C12-C13 -54° | 0.003 |
| 3 | F1-C2-C5-C6 -153°; C7-C8-C9-O10 139°; C8-C9-O10-C11 -71°; C9-O10-C11-C12 178°; O10-C11-C12-C13 173° | 0.014 |
| 4 | F1-C2-C5-C6 -86°; C7-C8-C9-O10 156°; C8-C9-O10-C11 178°; C9-O10-C11-C12 176°; O10-C11-C12-C13 -54° | 0.016 |
| 5 | F1-C2-C5-C6 -147°; C7-C8-C9-O10 -137°; C8-C9-O10-C11 72°; C9-O10-C11-C12 -174°; O10-C11-C12-C13 171° | 0.017 |